Calculated conformers of CC(=O)[C@H]1CC[C@@H]2CCCC[C@H]2CS1 (isolated molecules, atoms numbered as in the SMILES, hydrogens last, ±0.1 kcal/mol):

conformer: shape | energy above the lowest (kcal/mol)
1: C1-C2-C4-C5 151°; C6 on C7 equatorial; C13 on C12 equatorial | 0.00
2: C1-C2-C4-C5 167°; C6 on C7 equatorial; C13 on C12 equatorial | 1.88
3: C1-C2-C4-C5 -71°; C6 on C7 equatorial; C13 on C12 equatorial | 2.02
4: C1-C2-C4-C5 -168°; C6 on C7 equatorial; C13 on C12 equatorial | 3.17